Isomers (calculated, gas phase, 298.15 K):

C14H11NO (±3 kJ/mol):

isomer,ΔH relative to the lowest isomer listed (kJ/mol)
OCc1ccc2ccc3cnccc3c2c1,0
COc1cc2cnccc2c2ccccc12,22
COc1cccc2c1ccc1ccncc12,27
N#Cc1cccc(Cc2ccccc2)c1O,31
c1ccc2c(Cc3cnco3)cccc2c1,42
N#Cc1cccc([C@@H](O)c2ccccc2)c1,57
O=Cc1ccc(/N=C/c2ccccc2)cc1,78
C=Cc1cc(C#N)oc1Cc1ccccc1,161

C9H11ClOS (±0.9 kJ/mol):

isomer,ΔH relative to the lowest isomer listed (kJ/mol)
Cl[C@@H](CCc1cccs1)[C@H]1CO1,0
Cl[C@@H](CCc1cccs1)[C@@H]1CO1,3

C12H19N3O4S2 (±1.3 kJ/mol):

isomer,ΔH relative to the lowest isomer listed (kJ/mol)
C[C@@H]1CNS[C@@H](C(=O)O[C@@H]2C[C@H]2CS(N)(=O)=O)[C@@H](C#N)C1,0
C[C@@H]1CNS[C@@H](C(=O)O[C@H]2C[C@H]2CS(N)(=O)=O)[C@H](C#N)C1,3
C[C@@H]1CNS[C@@H](C(=O)O[C@H]2C[C@@H]2CS(N)(=O)=O)[C@H](C#N)C1,5
C[C@@H]1CNS[C@@H](C(=O)O[C@H]2C[C@@H]2CS(N)(=O)=O)[C@@H](C#N)C1,10

C13H16ClN3O2S (±1.3 kJ/mol):

isomer,ΔH relative to the lowest isomer listed (kJ/mol)
CN(C)[C@@H]1CCc2oc(O[C@@H](Cl)c3ncns3)cc2C1,0
CN(C)[C@@H]1CCc2oc(O[C@H](Cl)c3ncns3)cc2C1,1